Conformers, computed (isolated molecules, atoms numbered as in the SMILES, hydrogens last, ±0.4 kJ/mol)

CC(=O)CC(=O)O/N=C\C#N

conformer: shape | energy above the lowest (kJ/mol)
1: C1-C2-C4-C5 -73°; C2-C4-C5-O6 8°; C4-C5-O7-N8 -180°; C5-O7-N8-C9 180° | 0.00
2: C1-C2-C4-C5 -59°; C2-C4-C5-O6 -11°; C4-C5-O7-N8 177°; C5-O7-N8-C9 178° | 0.30
3: C1-C2-C4-C5 76°; C2-C4-C5-O6 -67°; C4-C5-O7-N8 -177°; C5-O7-N8-C9 -176° | 0.51
4: C1-C2-C4-C5 -170°; C2-C4-C5-O6 -110°; C4-C5-O7-N8 -1°; C5-O7-N8-C9 -176° | 0.67

17
CC(=O)CC(=O)O/N=C\C#N conformer 1, 0.00 kJ/mol
C -2.3274 1.7034 1.0502
C -0.8760 2.0026 0.8095
O -0.2990 2.9303 1.3251
C -0.1317 1.0907 -0.1559
C 0.1222 -0.2650 0.4458
O -0.2923 -0.6938 1.4742
O 0.9437 -0.9659 -0.4210
N 1.2308 -2.2455 0.0450
C 1.9832 -2.8572 -0.7897
C 2.4570 -2.3058 -2.0270
N 2.8531 -1.8954 -3.0340
H -2.7224 2.3818 1.7990
H -2.4417 0.6712 1.3775
H -2.8807 1.8213 0.1174
H -0.7062 0.9438 -1.0729
H 0.8195 1.5466 -0.4217
H 2.2677 -3.8631 -0.5216

17
CC(=O)CC(=O)O/N=C\C#N conformer 2, 0.30 kJ/mol
C 1.7999 2.3136 0.2594
C 2.0399 0.9361 0.8093
O 2.9136 0.6929 1.6078
C 1.1534 -0.1882 0.2937
C -0.3113 0.0526 0.5350
O -0.8112 0.8948 1.2087
O -1.0181 -0.9111 -0.1658
N -2.3910 -0.8169 0.0426
C -3.0000 -1.7013 -0.6533
C -2.3586 -2.6441 -1.5249
N -1.8738 -3.4147 -2.2393
H 1.7225 2.2839 -0.8277
H 2.6095 2.9703 0.5600
H 0.8538 2.6893 0.6469
H 1.4377 -1.1151 0.7898
H 1.3091 -0.3252 -0.7780
H -4.0753 -1.7171 -0.5644

17
CC(=O)CC(=O)O/N=C\C#N conformer 3, 0.51 kJ/mol
C -0.6608 -0.7740 2.8556
C -0.8780 0.2807 1.8097
O -1.9452 0.8045 1.6031
C 0.3487 0.6898 0.9869
C 0.6434 -0.3728 -0.0379
O 1.0145 -1.4837 0.1745
O 0.3937 0.1433 -1.2948
N 0.5736 -0.8060 -2.2990
C 0.4108 -0.2618 -3.4452
C 0.1093 1.1242 -3.6642
N -0.1246 2.2364 -3.8828
H -1.6143 -1.0934 3.2628
H -0.0432 -0.3563 3.6521
H -0.1153 -1.6159 2.4311
H 1.2205 0.7561 1.6367
H 0.1486 1.6429 0.5095
H 0.5184 -0.9140 -4.2984

17
CC(=O)CC(=O)O/N=C\C#N conformer 4, 0.67 kJ/mol
C -2.5486 -0.7849 -0.3835
C -1.2859 -0.0998 -0.8234
O -1.2175 1.0872 -1.0329
C -0.0768 -1.0050 -1.0057
C 1.1885 -0.2216 -1.2104
O 1.8029 -0.1479 -2.2260
O 1.6951 0.4663 -0.1183
N 0.9164 0.3460 1.0199
C 1.3864 1.0610 1.9710
C 2.5584 1.8816 1.8810
N 3.5001 2.5544 1.8731
H -2.4242 -1.1243 0.6457
H -2.7408 -1.6660 -0.9953
H -3.3840 -0.0952 -0.4419
H -0.2222 -1.6033 -1.9046
H 0.0068 -1.6759 -0.1527
H 0.8455 1.0274 2.9042

CC(=O)CC(=O)O/N=C\CC#N

1: C1-C2-C4-C5 -162°; C2-C4-C5-O6 -114°; C4-C5-O7-N8 2°; C5-O7-N8-C9 -173°; N8-C9-C10-C11 -178° | 0.00
2: C1-C2-C4-C5 -176°; C2-C4-C5-O6 -107°; C4-C5-O7-N8 180°; C5-O7-N8-C9 135°; N8-C9-C10-C11 71° | 4.70
3: C1-C2-C4-C5 -174°; C2-C4-C5-O6 -109°; C4-C5-O7-N8 180°; C5-O7-N8-C9 135°; N8-C9-C10-C11 71° | 4.74
4: C1-C2-C4-C5 173°; C2-C4-C5-O6 -103°; C4-C5-O7-N8 -180°; C5-O7-N8-C9 136°; N8-C9-C10-C11 76° | 4.83
5: C1-C2-C4-C5 -74°; C2-C4-C5-O6 3°; C4-C5-O7-N8 -4°; C5-O7-N8-C9 178°; N8-C9-C10-C11 179° | 5.32

CC(=O)CC(=O)O/N=C/N

1: C1-C2-C4-C5 31°; C2-C4-C5-O6 -114°; C4-C5-O7-N8 -4°; C5-O7-N8-C9 176°; N8-C9-N10-H17 -154° | 0.00
2: C1-C2-C4-C5 75°; C2-C4-C5-O6 -67°; C4-C5-O7-N8 178°; C5-O7-N8-C9 159°; N8-C9-N10-H17 153° | 1.13
3: C1-C2-C4-C5 -57°; C2-C4-C5-O6 92°; C4-C5-O7-N8 178°; C5-O7-N8-C9 -174°; N8-C9-N10-H17 -14° | 2.50

18
CC(=O)CC(=O)O/N=C/N conformer 1, 0.00 kJ/mol
C 0.5353 0.1822 2.1419
C 0.4156 1.2702 1.1107
O -0.3315 2.2106 1.2379
C 1.3459 1.1855 -0.0946
C 1.7204 -0.2130 -0.5128
O 2.8257 -0.6729 -0.4510
O 0.7297 -1.0116 -0.9987
N -0.5524 -0.3910 -0.9528
C -1.3963 -1.1837 -1.4962
N -2.6970 -0.8078 -1.6596
H -0.0805 0.4212 3.0027
H 1.5776 0.0642 2.4406
H 0.2160 -0.7666 1.7091
H 2.2822 1.6740 0.1746
H 0.8754 1.7259 -0.9107
H -1.1040 -2.1521 -1.8868
H -3.3748 -1.5457 -1.7033
H -2.9872 0.0108 -1.1511

18
CC(=O)CC(=O)O/N=C/N conformer 2, 1.13 kJ/mol
C -0.7428 3.1363 0.3189
C -0.3218 2.2106 -0.7858
O -0.9106 2.1267 -1.8381
C 0.9170 1.3564 -0.5274
C 0.5729 0.2300 0.4218
O 0.2675 0.3666 1.5711
O 0.6373 -0.9451 -0.2443
N 0.3670 -2.0635 0.6041
C 0.0196 -3.0331 -0.1546
N -0.1658 -4.2833 0.3631
H 0.0026 3.9270 0.4169
H -1.7092 3.5729 0.0887
H -0.7684 2.5982 1.2656
H 1.6825 1.9587 -0.0392
H 1.2780 0.9698 -1.4744
H -0.0909 -2.9208 -1.2275
H -0.8120 -4.8750 -0.1257
H -0.2228 -4.3323 1.3668

18
CC(=O)CC(=O)O/N=C/N conformer 3, 2.50 kJ/mol
C 0.0448 -2.7831 -0.7497
C -0.2421 -2.2233 0.6162
O 0.3484 -2.5843 1.6070
C -1.3473 -1.1745 0.7128
C -1.0647 -0.0058 -0.2008
O -1.4478 0.1050 -1.3283
O -0.2607 0.8674 0.4533
N 0.1057 1.9834 -0.3573
C 0.9622 2.6629 0.3070
N 1.4233 3.8551 -0.1755
H 0.2917 -1.9810 -1.4447
H 0.8602 -3.4960 -0.6874
H -0.8491 -3.2691 -1.1415
H -1.4213 -0.8583 1.7485
H -2.2835 -1.6186 0.3780
H 1.3170 2.3555 1.2846
H 1.2216 4.0371 -1.1446
H 2.3417 4.1278 0.1222

CC(=O)CC(=O)O/N=C\N

1: C1-C2-C4-C5 172°; C2-C4-C5-O6 -96°; C4-C5-O7-N8 179°; C5-O7-N8-C9 91°; N8-C9-N10-H17 -168°; hydrogen bond N10-H···O3 2.03 Å | 0.00
2: C1-C2-C4-C5 155°; C2-C4-C5-O6 116°; C4-C5-O7-N8 -1°; C5-O7-N8-C9 165°; N8-C9-N10-H17 -13° | 4.82
3: C1-C2-C4-C5 -27°; C2-C4-C5-O6 113°; C4-C5-O7-N8 3°; C5-O7-N8-C9 -178°; N8-C9-N10-H17 11° | 6.51
4: C1-C2-C4-C5 -71°; C2-C4-C5-O6 -1°; C4-C5-O7-N8 0°; C5-O7-N8-C9 180°; N8-C9-N10-H17 -167° | 7.83
5: C1-C2-C4-C5 -68°; C2-C4-C5-O6 136°; C4-C5-O7-N8 -179°; C5-O7-N8-C9 -178°; N8-C9-N10-H17 -12° | 10.58

18
CC(=O)CC(=O)O/N=C\N conformer 1, 0.00 kJ/mol
C 1.4745 2.6063 -0.2101
C 0.7933 1.2682 -0.1783
O 1.4164 0.2286 -0.1563
C -0.7246 1.2949 -0.1685
C -1.2880 -0.0925 -0.3423
O -1.6371 -0.5604 -1.3893
O -1.2728 -0.7245 0.8442
N -1.8106 -2.0707 0.7962
C -0.8438 -2.8848 0.5552
N 0.4610 -2.6142 0.3552
H 1.2015 3.1336 -1.1243
H 2.5506 2.4764 -0.1649
H 1.1342 3.2146 0.6278
H -1.0474 1.7324 0.7771
H -1.0795 1.9281 -0.9798
H -1.1397 -3.9253 0.5433
H 1.0439 -3.3479 0.0042
H 0.7681 -1.6628 0.2105

18
CC(=O)CC(=O)O/N=C\N conformer 2, 4.82 kJ/mol
C 2.5953 -0.2963 -0.2675
C 1.4480 0.6694 -0.1855
O 1.2570 1.3838 0.7702
C 0.5427 0.7301 -1.4059
C -0.8368 1.2164 -1.0577
O -1.3313 2.2305 -1.4546
O -1.5762 0.4235 -0.2326
N -0.9057 -0.7760 0.1613
C -1.5468 -1.2632 1.1619
N -2.6721 -0.7692 1.7273
H 3.2335 -0.1917 0.6039
H 3.1694 -0.1239 -1.1783
H 2.1949 -1.3091 -0.3196
H 0.9628 1.4460 -2.1118
H 0.4906 -0.2479 -1.8794
H -1.1500 -2.1871 1.5570
H -2.9437 0.1645 1.4752
H -2.9314 -1.0996 2.6359

18
CC(=O)CC(=O)O/N=C\N conformer 3, 6.51 kJ/mol
C -0.4516 2.1596 -0.5399
C 0.9555 1.6931 -0.2897
O 1.7303 2.2969 0.4120
C 1.4178 0.4418 -1.0320
C 0.3252 -0.5257 -1.3993
O -0.0316 -0.7681 -2.5174
O -0.3058 -1.1784 -0.3811
N 0.1443 -0.7654 0.9133
C -0.4842 -1.4697 1.7846
N -1.4304 -2.4060 1.5495
H -0.6335 2.2357 -1.6126
H -1.1536 1.4257 -0.1424
H -0.6115 3.1195 -0.0602
H 1.8601 0.7628 -1.9747
H 2.1760 -0.0383 -0.4205
H -0.2368 -1.2506 2.8131
H -1.5702 -2.7143 0.6046
H -1.7004 -3.0187 2.2928

18
CC(=O)CC(=O)O/N=C\N conformer 4, 7.83 kJ/mol
C 1.5270 -2.2041 1.7352
C 0.1417 -1.6315 1.8459
O -0.5600 -1.8019 2.8162
C -0.3779 -0.8448 0.6551
C 0.3325 0.4770 0.5272
O 1.1819 0.8787 1.2720
O -0.0239 1.2794 -0.5112
N -1.0438 0.7281 -1.3508
C -1.2776 1.5880 -2.2765
N -0.6548 2.7721 -2.4708
H 1.5789 -2.8755 0.8770
H 1.7744 -2.7450 2.6427
H 2.2400 -1.3976 1.5718
H -0.2456 -1.4028 -0.2725
H -1.4442 -0.6671 0.7742
H -2.0364 1.2975 -2.9886
H -1.0614 3.4346 -3.1006
H -0.0508 3.1151 -1.7466